Conformers, computed (isolated molecules, atoms numbered as in the SMILES, hydrogens last, machine-learned potential, ±0.1 kcal/mol)

C[C@]1(S(C)(=O)=O)OC[C@@H](Sc2cnsn2)CS1:

conformer: shape | energy above the lowest (kcal/mol)
1: C1-C2-S3-C4 -68°; C8-C9-S10-C11 -162°; C9-S10-C11-C12 -177°; C1 on C2 equatorial; S3 on C2 axial; S10 on C9 equatorial | 0.00
2: C1-C2-S3-C4 58°; C8-C9-S10-C11 -162°; C9-S10-C11-C12 -178°; C1 on C2 equatorial; S3 on C2 axial; S10 on C9 equatorial | 0.69
3: C1-C2-S3-C4 -70°; C8-C9-S10-C11 58°; C9-S10-C11-C12 -107°; C1 on C2 equatorial; S3 on C2 axial; S10 on C9 equatorial | 1.53
4: C1-C2-S3-C4 58°; C8-C9-S10-C11 61°; C9-S10-C11-C12 -104°; C1 on C2 equatorial; S3 on C2 axial; S10 on C9 equatorial | 2.15
5: C1-C2-S3-C4 -74°; C8-C9-S10-C11 -73°; C9-S10-C11-C12 179° | 2.70

C[C@]1(S(N)(=O)=O)CCC[C@H](Cc2nccnn2)[C@H](S(N)(=O)=O)S1:

1: C1-C2-S3-N4 169°; C2-S3-N4-H27 -89°; C9-C10-C11-C12 120°; C10-C11-C12-N13 -156°; C10-C18-S19-N20 50°; hydrogen bond N4-H···O21 2.23 Å; hydrogen bond N20-H···N17 2.11 Å | 0.00
2: C1-C2-S3-N4 -66°; C2-S3-N4-H27 -115°; C9-C10-C11-C12 168°; C10-C11-C12-N13 -53°; C10-C18-S19-N20 170° | 1.08
3: C1-C2-S3-N4 171°; C2-S3-N4-H27 -90°; C9-C10-C11-C12 165°; C10-C11-C12-N13 -42°; C10-C18-S19-N20 45°; hydrogen bond N4-H···O21 2.17 Å | 2.26
4: C1-C2-S3-N4 64°; C2-S3-N4-H27 89°; C9-C10-C11-C12 60°; C10-C11-C12-N13 -108°; C10-C18-S19-N20 170° | 2.72
5: C1-C2-S3-N4 69°; C2-S3-N4-H27 89°; C9-C10-C11-C12 161°; C10-C11-C12-N13 -35°; C10-C18-S19-N20 51° | 2.79

C[C@]1(S(N)(=O)=O)CCC[C@H](Sc2cn[nH]n2)O1:

1: C1-C2-S3-N4 65°; C2-S3-N4-H21 -71°; C9-C10-S11-C12 158°; C10-S11-C12-C13 -123°; hydrogen bond N4-H···N16 2.09 Å | 0.00
2: C1-C2-S3-N4 59°; C2-S3-N4-H21 106°; C9-C10-S11-C12 168°; C10-S11-C12-C13 60°; C1 on C2 equatorial; S3 on C2 axial; S11 on C10 equatorial | 0.82
3: C1-C2-S3-N4 56°; C2-S3-N4-H21 105°; C9-C10-S11-C12 -59°; C10-S11-C12-C13 -72°; C1 on C2 equatorial; S3 on C2 axial; S11 on C10 equatorial | 1.40
4: C1-C2-S3-N4 59°; C2-S3-N4-H21 100°; C9-C10-S11-C12 175°; C10-S11-C12-C13 -54°; C1 on C2 equatorial; S3 on C2 axial; S11 on C10 equatorial | 1.49
5: C1-C2-S3-N4 -60°; C2-S3-N4-H21 112°; C9-C10-S11-C12 163°; C10-S11-C12-C13 32°; C1 on C2 equatorial; S3 on C2 axial; S11 on C10 equatorial | 2.47

C[C@]1(S(N)(=O)=O)CCC[C@@H](Sc2cn[nH]n2)O1:

1: C1-C2-S3-N4 177°; C2-S3-N4-H21 -98°; C9-C10-S11-C12 78°; C10-S11-C12-C13 89°; C1 on C2 axial; S3 on C2 equatorial; S11 on C10 equatorial | 0.00
2: C1-C2-S3-N4 70°; C2-S3-N4-H21 81°; C9-C10-S11-C12 71°; C10-S11-C12-C13 -98°; C1 on C2 axial; S3 on C2 equatorial; S11 on C10 equatorial | 0.24
3: C1-C2-S3-N4 67°; C2-S3-N4-H21 57°; C9-C10-S11-C12 -176°; C10-S11-C12-C13 -109°; C1 on C2 axial; S3 on C2 equatorial; S11 on C10 equatorial | 0.36
4: C1-C2-S3-N4 65°; C2-S3-N4-H21 105°; C9-C10-S11-C12 -167°; C10-S11-C12-C13 -45°; C1 on C2 axial; S3 on C2 equatorial; S11 on C10 equatorial | 0.59
5: C1-C2-S3-N4 54°; C2-S3-N4-H21 -118°; C9-C10-S11-C12 71°; C10-S11-C12-C13 86° | 1.13

C[C@]1(S(N)(=O)=O)CN[C@]2(S)N[C@H]2C[C@]1(O)CN:

1: C1-C2-S3-N4 54°; C2-S3-N4-H21 -141°; N8-C9-S10-H26 63°; C13-C14-O15-H31 167°; C13-C14-C16-N17 150°; hydrogen bond N4-H···N17 1.89 Å; hydrogen bond O15-H···O6 1.81 Å | 0.00
2: C1-C2-S3-N4 -66°; C2-S3-N4-H21 124°; N8-C9-S10-H26 79°; C13-C14-O15-H31 179°; C13-C14-C16-N17 -68°; hydrogen bond O15-H···O5 1.90 Å; hydrogen bond N17-H···O6 2.26 Å | 0.07
3: C1-C2-S3-N4 -66°; C2-S3-N4-H21 -109°; N8-C9-S10-H26 -102°; C13-C14-O15-H31 179°; C13-C14-C16-N17 -68°; hydrogen bond O15-H···O5 1.95 Å; hydrogen bond N17-H···O6 2.22 Å | 0.38
4: C1-C2-S3-N4 -173°; C2-S3-N4-H21 -40°; N8-C9-S10-H26 80°; C13-C14-O15-H31 -116°; C13-C14-C16-N17 133°; hydrogen bond N4-H···O15 2.12 Å; hydrogen bond O15-H···N17 1.77 Å; hydrogen bond N17-H···O5 2.06 Å | 0.44
5: C1-C2-S3-N4 -68°; C2-S3-N4-H21 -106°; N8-C9-S10-H26 80°; C13-C14-O15-H31 176°; C13-C14-C16-N17 47°; hydrogen bond O15-H···O6 1.88 Å | 2.10

C[C@]1(S(N)(=O)=O)CN[C@]2(S)N[C@@H]2C[C@]1(O)CN:

1: C1-C2-S3-N4 -168°; C2-S3-N4-H21 83°; N8-C9-S10-H26 73°; C13-C14-O15-H31 -113°; C13-C14-C16-N17 124°; hydrogen bond N4-H···O15 2.07 Å; hydrogen bond O15-H···N17 1.77 Å; hydrogen bond N17-H···O6 2.19 Å | 0.00
2: C1-C2-S3-N4 -167°; C2-S3-N4-H21 82°; N8-C9-S10-H26 -55°; C13-C14-O15-H31 -111°; C13-C14-C16-N17 122°; hydrogen bond N4-H···O15 2.09 Å; hydrogen bond O15-H···N17 1.78 Å; hydrogen bond N17-H···O6 2.18 Å | 0.07
3: C1-C2-S3-N4 -167°; C2-S3-N4-H21 -74°; N8-C9-S10-H26 65°; C13-C14-O15-H31 -83°; C13-C14-C16-N17 77°; hydrogen bond N4-H···O15 2.17 Å; hydrogen bond O15-H···N17 1.95 Å | 0.40
4: C1-C2-S3-N4 -72°; C2-S3-N4-H21 -108°; N8-C9-S10-H26 88°; C13-C14-O15-H31 173°; C13-C14-C16-N17 58°; hydrogen bond O15-H···O6 1.90 Å | 1.84